Geometry (calculated, gas phase, Å, at the energy minimum)

35
C10H16N6O3
H -0.573 1.346 -0.759
H 0.586 2.246 0.219
H 1.476 -0.038 -3.692
H 3.154 -1.311 -5.133
C 1.829 -1.435 -2.087
C -0.848 -0.819 0.927
N 0.864 0.457 2.142
O 0.904 -0.884 -1.241
H 1.565 1.183 2.036
H 2.421 -0.815 2.366
C 2.915 -1.606 -4.121
N -3.143 0.833 -0.061
C -1.381 2.074 1.100
C -1.994 -0.265 1.767
H -1.764 2.987 0.645
H -0.467 -1.738 1.369
H -2.806 -0.995 1.802
N 1.461 -0.725 2.680
O -3.925 2.000 -0.376
H -3.259 1.470 1.939
N 3.327 -3.121 -2.449
C 2.007 -0.912 -3.350
N 2.465 -2.510 -1.650
H -1.197 -1.044 -0.078
H -1.653 -0.115 2.792
C 1.400 -0.283 -0.107
C -0.232 1.523 0.262
H -1.021 2.328 2.097
H -3.629 2.223 -1.260
H -3.849 0.115 0.072
C -2.515 1.069 1.243
H 1.454 -0.638 3.686
N 3.561 -2.687 -3.671
O 2.572 -0.107 0.061
C 0.294 0.194 0.828
SMILES: NN[C@@]1(C(=O)Oc2ccnnn2)CC[C@H](NO)CC1